Enthalpies of isomers (computed, isolated molecules, 298.15 K)

C9H14F4O (±0.2 kcal/mol):

isomer: relative enthalpy (kcal/mol)
C[C@H]1CCC[C@](C)(OC(F)(F)F)[C@H]1F: 0.0
C[C@H]1CCC[C@](C)(OC(F)(F)F)[C@@H]1F: 0.3
C[C@H]1CCC[C@@](C)(OC(F)(F)F)[C@@H]1F: 1.1
C[C@H]1CCC[C@@](C)(OC(F)(F)F)[C@H]1F: 2.0

C16H22ClN3O3S (±1 kcal/mol):

COC(=O)c1snc(Cl)c1C(=O)N[C@H]1CC[C@@H]2CCNCC[C@H]2C1: 0.0
C[C@H](N)c1[nH]cc(O[C@@H](c2ccsn2)[C@@H](O)OC2CCCC2)c1Cl: 28.9

C5H4F2N8 (±0.2 kcal/mol):

FC(F)c1n[nH]c(/N=C/n2cnnn2)n1: 0.0
FC(F)c1n[nH]c(/N=C\n2cnnn2)n1: 4.1

C10H15NO (±0.2 kcal/mol):

C=CC/C=C\N[C@H](C=C)[C@H]1CO1: 0.0
C=CC/C=C/N[C@H](C=C)[C@@H]1CO1: 0.3
C=CC/C=C/N[C@H](C=C)[C@H]1CO1: 0.4
C=CC/C=C\N[C@H](C=C)[C@@H]1CO1: 0.7

C7H10N2O4 (±0.6 kcal/mol):

COC(=O)COc1cnc(CO)[nH]1: 0.0
O=C(OCCO)c1cc(CO)[nH]n1: 0.7
COC(=O)CCOc1n[nH]cc1O: 7.9

C9H14N2O3 (±0.2 kcal/mol):

NC(=O)[C@H]1C[C@@H]2C[C@H](C(=O)O)N[C@@H]2C1: 0.0
NC(=O)[C@H]1C[C@H]2C[C@@H](C(=O)O)N[C@H]2C1: 1.1
NC(=O)[C@H]1C[C@H]2C[C@H](C(=O)O)N[C@@H]2C1: 8.7
NC(=O)[C@H]1C[C@H]2C[C@@H](C(=O)O)N[C@@H]2C1: 10.3